Torsional profiles, computed (isolated molecules, the rest relaxed at each angle, atoms numbered as in the SMILES, hydrogens last, from a machine-learned potential, ±0.004 eV):

O[C@H]1CC[C@@H](Cl)CC1:

H9-O1-C2-C3 angle (degrees)  energy (eV)
0                            0.060
60                           0.000
120                          0.046
180                          0.000
240                          0.061
300                          0.036

CCCCl:

C1-C2-C3-Cl4 angle (degrees)  energy (eV)
0                             0.232
60                            0.000
120                           0.161
180                           0.001
240                           0.161
300                           0.000

C/N=C(/C)[N+](=O)[O-]:

N2-C3-N5-O6 angle (degrees)  energy (eV)
0                            0.067
60                           0.002
120                          0.002
180                          0.067
240                          0.002
300                          0.002

C#CC[SiH2]S(C)(=O)=O:

C2-C3-Si4-S5 angle (degrees)  energy (eV)
0                             0.215
60                            0.088
120                           0.093
180                           0.000
240                           0.093
300                           0.088